Bond strengths of CNCNC1CC1, calculated (gas phase, 298.15 K, ±0.019 eV)

{"bond": "C-N", "radicals_formed": "[CH2]NC + [NH]C1CC1", "bond_dissociation_enthalpy_ev": 3.177}
{"bond": "C-N", "radicals_formed": "C[NH] + [CH2]NC1CC1", "bond_dissociation_enthalpy_ev": 3.365}
{"bond": "C-N", "radicals_formed": "methyl radical, [CH3] + [NH]CNC1CC1", "bond_dissociation_enthalpy_ev": 3.504}
{"bond": "C-H", "radicals_formed": "CN[CH]NC1CC1 + hydrogen atom, [H]", "bond_dissociation_enthalpy_ev": 3.949}
{"bond": "N-H", "radicals_formed": "CNC[N]C1CC1 + hydrogen atom, [H]", "bond_dissociation_enthalpy_ev": 3.949}
{"bond": "C-N", "radicals_formed": "CNC[NH] + [CH]1CC1", "bond_dissociation_enthalpy_ev": 3.998}
{"bond": "C-H", "radicals_formed": "[CH2]NCNC1CC1 + hydrogen atom, [H]", "bond_dissociation_enthalpy_ev": 4.026}
{"bond": "N-H", "radicals_formed": "C[N]CNC1CC1 + hydrogen atom, [H]", "bond_dissociation_enthalpy_ev": 4.057}
{"bond": "C-H", "radicals_formed": "CNCN[C]1CC1 + hydrogen atom, [H]", "bond_dissociation_enthalpy_ev": 4.274}
{"bond": "C-H", "radicals_formed": "CNCNC1[CH]C1 + hydrogen atom, [H]", "bond_dissociation_enthalpy_ev": 4.749}